Calculated forces (±0.009 eV/Å), one bond to hydrogen stretched or pressed. Atoms in the order of the SMILES, hydrogens last

molecule                            bond     relaxed length (Å)  length (Å)  force on H, away from its neighbour (eV/Å)  energy above the relaxed shape (eV)
C#CCOCC(C)C                         C6–H14   1.092               1.421       -4.273                                      0.955
C=C[C@@H](O/C=C\Cl)[C@@H]1CO1       C8–H17   1.085               1.410       -4.550                                      1.006
CC(=O)C[C@@H](C=O)/C=C\[Si](C)(C)C  C12–H28  1.090               1.004       3.704                                       0.148
O=CCSCCl                            C3–H9    1.089               1.306       -3.980                                      0.530
CC(C)C[C@@H](CN)c1ccco1             C3–H19   1.093               1.202       -2.590                                      0.157
C=CC[C@@H]1N[C@H]1CO                C6–H16   1.083               1.299       -4.050                                      0.536